## Geometry (calculated, gas phase, Å, at the energy minimum)

22
C9H7F3O2S
C -0.4011 -2.1062 0.6147
H -1.5150 1.6842 -1.9331
S 0.5733 -3.1529 1.3565
H -1.1791 -2.6393 -1.2764
C -1.5209 -1.2423 2.5343
H 2.9732 1.3478 0.0931
O -1.3459 -1.3031 1.1720
C -0.5291 1.6331 -1.4945
H 1.6260 -0.6690 -0.2104
O -0.8777 -0.6685 -1.3200
F -1.9069 -2.4004 3.0382
H 2.1155 3.5615 -0.6078
C -0.0366 0.3905 -1.0991
H -0.1409 3.7273 -1.6280
H 0.5333 -2.1953 -1.2932
F -2.4749 -0.3554 2.7371
C -0.4450 -1.9309 -0.8925
C 1.9935 1.4353 -0.3546
C 1.5141 2.6751 -0.7461
C 1.2259 0.2826 -0.5270
F -0.4278 -0.8411 3.1558
C 0.2462 2.7668 -1.3188

Structure: FC(F)(F)OC(=S)COc1ccccc1

24
C10H6F6OS
C -1.0548 1.0375 0.5710
C -1.1732 -0.8034 -1.5104
F 3.9645 -1.6629 0.3032
F 2.9231 -1.2737 2.1374
C 3.5605 -0.7132 1.1268
C -2.2286 -0.6895 -0.6161
H -2.9976 0.3116 1.1208
H -1.0032 1.7488 1.3847
F -3.9042 -1.9905 0.3944
H -1.2207 -1.5214 -2.3151
F -4.4678 -0.8200 -1.3178
C -0.0535 0.0069 -1.3578
F -3.2563 -2.5801 -1.5748
F 4.6217 -0.0735 1.5838
C -3.4621 -1.5265 -0.7804
C 0.0123 0.9327 -0.3215
H 0.7738 -0.0858 -2.0479
C 2.1234 1.1961 0.9375
C -2.1735 0.2314 0.4265
C 1.2388 1.7931 -0.1234
H 1.8053 1.8562 -1.0525
H 0.9585 2.7922 0.1958
O 2.7428 0.1034 0.3858
S 2.2708 1.7305 2.4502

Structure: FC(F)(F)OC(=S)Cc1ccc(C(F)(F)F)cc1

14
C3H5F3OSSi
H -2.2789 -1.1528 0.6447
C 1.8302 -0.9339 0.5699
Si -2.0612 0.3023 0.5876
C 0.4708 0.3237 -0.8754
F 2.7565 -1.1141 -0.3756
H 0.8231 0.0164 -1.8576
H 1.0589 1.1765 -0.5292
F 2.2237 0.1174 1.2970
H -3.3341 1.0158 0.4158
S -1.5594 1.5377 -2.1829
F 1.8097 -1.9955 1.3506
O 0.6035 -0.7657 0.0557
H -1.3646 0.7523 1.8077
C -0.9782 0.7200 -0.9083

Structure: FC(F)(F)OCC([SiH3])=S

23
C10H8ClF3S
H -2.7878 -0.9761 0.5225
H 0.6021 -2.2997 -0.6509
H 0.0326 -3.9854 -0.5205
C 0.6871 1.4687 -0.9582
H -2.3426 -1.1414 -1.1835
F 2.1803 3.7612 -0.5000
C -0.2996 0.5029 -1.1173
C -0.9065 -0.0788 -0.0062
C 1.0716 1.8551 0.3200
S -1.8414 -3.4181 1.3872
H -0.9738 -0.1347 2.1378
H 0.7759 1.5888 2.4287
C -1.3762 -2.5089 0.1297
F 2.0473 3.5410 1.6401
C -1.9611 -1.1498 -0.1619
H -0.6008 0.1994 -2.1109
C -0.2514 -2.9676 -0.7575
C -0.5071 0.3151 1.2709
C 2.1661 2.8655 0.4928
Cl -0.7151 -2.9251 -2.4861
F 3.3755 2.2845 0.5074
C 0.4773 1.2791 1.4381
H 1.1478 1.9244 -1.8224

Structure: FC(F)(F)c1ccc(CC(=S)CCl)cc1

13
C4H3F5S
C -1.0174 1.5445 -0.2516
C 0.0803 0.8152 0.4905
H -1.5413 2.2612 0.3744
C 0.7571 -0.2860 -0.2873
S 0.4820 1.2733 1.9821
F -0.9164 -1.8723 0.2363
F -0.4569 2.1955 -1.3054
F 0.8626 -1.8953 1.4433
F -1.9012 0.6569 -0.7626
H 1.8367 -0.1866 -0.2039
C 0.4017 -1.6703 0.2132
H 0.4743 -0.2435 -1.3372
F 0.9384 -2.5927 -0.5918

Structure: FC(F)C(=S)CC(F)(F)F